**Stool cut from lithium fluoride, Li20F20, calculated**

Root-mean-square spreads of the atoms along three axes (Å): as cut 2.8 × 2.7 × 2.3, relaxed 4.3 × 1.7 × 1.1

Energy released: 18.1 eV, ±2%